**Calculated conformers (gas phase, atoms numbered as in the SMILES, hydrogens last, ±0.1 kcal/mol)**

C[C@H](CS(C)(=O)=O)OC(=O)Cc1ccc(N)cc1:

conformer	shape	relative energy (kcal/mol)
1	C1-C2-C3-S4 174°; C2-C3-S4-C5 87°; C1-C2-O8-C9 -83°; C2-O8-C9-O10 5°; O8-C9-C11-C12 64°	0.00
2	C1-C2-C3-S4 153°; C2-C3-S4-C5 55°; C1-C2-O8-C9 -87°; C2-O8-C9-O10 -1°; O8-C9-C11-C12 65°	1.00
3	C1-C2-C3-S4 90°; C2-C3-S4-C5 77°; C1-C2-O8-C9 -159°; C2-O8-C9-O10 -4°; O8-C9-C11-C12 -81°	1.97
4	C1-C2-C3-S4 -180°; C2-C3-S4-C5 -59°; C1-C2-O8-C9 -138°; C2-O8-C9-O10 10°; O8-C9-C11-C12 171°	2.11
5	C1-C2-C3-S4 -180°; C2-C3-S4-C5 -59°; C1-C2-O8-C9 -134°; C2-O8-C9-O10 6°; O8-C9-C11-C12 -64°	2.41

C[C@H](C[S@@](C)=O)OC(=O)CB(O)O:

conformer	shape	relative energy (kcal/mol)
1	C1-C2-C3-S4 -169°; C2-C3-S4-C5 -152°; C1-C2-O7-C8 -90°; C2-O7-C8-O9 8°; O7-C8-C10-B11 89°; hydrogen bond O13-H···O6 1.79 Å	0.00
2	C1-C2-C3-S4 -73°; C2-C3-S4-C5 169°; C1-C2-O7-C8 -166°; C2-O7-C8-O9 9°; O7-C8-C10-B11 -51°	4.28
3	C1-C2-C3-S4 175°; C2-C3-S4-C5 -179°; C1-C2-O7-C8 -79°; C2-O7-C8-O9 0°; O7-C8-C10-B11 68°	6.36
4	C1-C2-C3-S4 -175°; C2-C3-S4-C5 -41°; C1-C2-O7-C8 65°; C2-O7-C8-O9 1°; O7-C8-C10-B11 -121°; hydrogen bond O13-H···O6 1.78 Å	6.56

C[C@H](C[S@](C)=O)OC(=O)CC(=O)O:

conformer	shape	relative energy (kcal/mol)
1	C1-C2-C3-S4 -53°; C2-C3-S4-C5 -162°; C1-C2-O7-C8 -160°; C2-O7-C8-O9 10°; O7-C8-C10-C11 83°	0.00
2	C1-C2-C3-S4 176°; C2-C3-S4-C5 97°; C1-C2-O7-C8 -92°; C2-O7-C8-O9 11°; O7-C8-C10-C11 -156°; hydrogen bond O13-H···O9 1.77 Å	1.38
3	C1-C2-C3-S4 85°; C2-C3-S4-C5 72°; C1-C2-O7-C8 -159°; C2-O7-C8-O9 -5°; O7-C8-C10-C11 -78°	1.41
4	C1-C2-C3-S4 68°; C2-C3-S4-C5 174°; C1-C2-O7-C8 -79°; C2-O7-C8-O9 -5°; O7-C8-C10-C11 -79°	1.94
5	C1-C2-C3-S4 69°; C2-C3-S4-C5 174°; C1-C2-O7-C8 -80°; C2-O7-C8-O9 -1°; O7-C8-C10-C11 -45°	2.38